# Calculated geometry and vibrations of N#C/C=N/C(=O)CC(F)(F)F, C5H3F3N2O (isolated molecules, Å, at the energy minimum)

14
N#C/C=N/C(=O)CC(F)(F)F
N 0.363 3.978 1.715
C -0.012 2.992 1.241
C -0.501 1.798 0.598
N -0.306 0.665 1.137
C -0.870 -0.457 0.480
O -2.052 -0.567 0.293
C 0.138 -1.529 0.124
C 0.772 -1.257 -1.219
F 1.415 -0.081 -1.231
F 1.658 -2.204 -1.525
F -0.137 -1.218 -2.195
H -1.027 1.934 -0.346
H 0.932 -1.567 0.864
H -0.374 -2.485 0.065

Frequencies (harmonic, cm-1): 11, 43, 79, 117, 128, 164, 258, 312, 337, 399, 430, 534, 540, 560, 594, 668, 762, 869, 902, 950, 975, 1015, 1089, 1200, 1232, 1286, 1321, 1377, 1387, 1471, 1680, 1785, 2286, 3103, 3111, 3173
Zero-point energy: 51.7 kcal/mol
Entropy at 298.15 K (vibrations below 60 cm^-1 counted as 60): 430.5 J/(mol K)
Rotational constants (GHz): 2.024, 0.620, 0.535